Computed bonds broken and formed (isolated molecules, 298.15 K, bond dissociation enthalpies in kcal/mol, ±0.6 kcal/mol)

O=C(Cc1cccs1)C(O)c1ccncc1 + methane (C) → methanol (CO) + O=C(Cc1ccncc1)Cc1cccs1; broken O-C in O=C(Cc1cccs1)C(O)c1ccncc1 82.0, C-H in methane (C) 104.7; formed O-C in methanol (CO) 91.8, C-H in O=C(Cc1ccncc1)Cc1cccs1 86.3; ΔH 186.7 - 178.1 = 8.6 kcal/mol